# Computed geometry (isolated molecules, Å, at the energy minimum)

23
C6H12N2O3
N 0.254 0.978 -0.257
H -1.001 2.298 -1.222
H -0.046 1.186 0.681
H 1.832 0.352 2.883
C 2.141 -0.036 0.899
C -2.591 0.401 -0.642
C -0.562 1.316 -1.367
C 1.400 0.262 -0.405
C 2.768 -1.421 0.831
C -3.688 -0.571 -0.952
H 0.034 1.263 -2.270
H 3.377 -1.598 1.716
O 1.840 -0.091 -1.484
H -4.291 -0.172 -1.766
O -1.629 0.370 -1.580
H 0.722 -0.642 2.241
N 1.275 0.186 2.056
O -2.560 1.136 0.315
H 3.383 -1.523 -0.058
H -3.271 -1.519 -1.280
H 1.988 -2.183 0.792
H 2.934 0.713 0.944
H -4.310 -0.704 -0.074
SMILES: CC(=O)OCNC(=O)[C@H](C)N

21
C6H11NO3
H 2.285 1.684 2.010
C 1.171 -0.155 2.017
H -2.404 -0.399 -0.616
H 1.860 -0.719 1.390
C 1.850 0.989 2.726
H -1.543 1.375 -2.270
O 0.108 -0.194 -3.687
O 0.148 0.411 1.187
O -1.216 -1.592 -2.545
H -1.901 1.138 0.106
H 0.712 -0.857 2.711
H 2.646 0.606 3.362
H 1.142 1.532 3.349
C -0.910 0.663 -1.737
C -1.554 0.250 -0.418
C -0.707 -0.507 -2.662
N -0.355 -1.720 0.538
C -0.570 -0.472 0.463
H 0.161 -0.983 -4.242
H 0.047 1.158 -1.578
H -0.971 -2.206 -0.105
SMILES: CCOC(=N)CCC(=O)O

31
C10H10N8O2S
C -1.192 3.990 0.055
C -0.219 -3.912 -2.417
H -0.585 -0.356 -0.616
H -1.417 -2.434 -1.387
C 1.253 1.412 0.247
C -1.079 0.969 3.000
H -1.077 -4.323 -2.945
S 0.983 -0.652 1.976
H 2.294 -0.438 0.024
H -0.698 -1.869 -2.893
O 0.878 -3.991 -3.303
O 1.716 -2.419 -1.109
C 0.087 3.318 0.174
C -0.635 -0.031 2.168
C 0.631 -1.874 -1.237
N -2.222 4.511 -0.000
N -2.761 0.194 1.768
N -1.702 -0.481 1.435
H -0.579 1.582 3.727
N 0.380 -0.634 -0.711
N 1.145 4.078 0.428
N 2.390 2.059 0.512
C -0.518 -2.480 -2.007
C 2.276 3.381 0.569
C 1.290 -0.083 0.236
N 0.068 1.994 0.045
H -0.046 -4.520 -1.526
H 3.178 3.948 0.755
H 1.637 -3.678 -2.800
H -3.083 1.678 3.113
N -2.392 1.063 2.720
SMILES: N#Cc1ncnc([C@H](NC(=O)CCO)Sc2c[nH]nn2)n1

17
C6H9NO
C -0.273 -0.555 0.007
H -0.870 -1.431 -0.208
C -0.290 0.490 -0.833
O -1.803 -0.471 -2.373
H 0.709 -1.590 4.072
C 0.528 -0.563 1.221
H 1.899 -0.540 3.263
N 0.512 -1.564 2.008
C -1.116 0.483 -2.070
H -1.678 1.612 -3.795
C 1.341 -1.479 3.192
H -0.018 1.913 -3.219
H 0.304 1.373 -0.625
H -1.376 2.587 -2.335
H 1.139 0.324 1.424
C -1.050 1.725 -2.918
H 2.041 -2.313 3.191
SMILES: C/N=C/C=C/C(C)=O